## Conformers (computed, isolated molecules, atoms numbered as in the SMILES, hydrogens last, from a machine-learned potential, ±0.1 kcal/mol)

### CC(C)(C)[C@H]1CCN(C#N)C1

{"conformer": "1", "shape": "C1-C2-C5-C6 -57°", "delta_e_kcal_per_mol": 0.00}
{"conformer": "2", "shape": "C1-C2-C5-C6 62°", "delta_e_kcal_per_mol": 1.62}

### COCCOC(=O)OCCC(=O)O

{"conformer": "1", "shape": "C1-O2-C3-C4 175°; O2-C3-C4-O5 -67°; C3-C4-O5-C6 -81°; C4-O5-C6-O7 -1°; O5-C6-O8-C9 -179°", "delta_e_kcal_per_mol": 0.00}
{"conformer": "2", "shape": "C1-O2-C3-C4 -168°; O2-C3-C4-O5 68°; C3-C4-O5-C6 78°; C4-O5-C6-O7 10°; O5-C6-O8-C9 174°", "delta_e_kcal_per_mol": 0.05}
{"conformer": "3", "shape": "C1-O2-C3-C4 177°; O2-C3-C4-O5 -71°; C3-C4-O5-C6 176°; C4-O5-C6-O7 2°; O5-C6-O8-C9 179°", "delta_e_kcal_per_mol": 0.21}
{"conformer": "4", "shape": "C1-O2-C3-C4 77°; O2-C3-C4-O5 62°; C3-C4-O5-C6 -97°; C4-O5-C6-O7 -9°; O5-C6-O8-C9 180°", "delta_e_kcal_per_mol": 0.48}
{"conformer": "5", "shape": "C1-O2-C3-C4 -177°; O2-C3-C4-O5 72°; C3-C4-O5-C6 180°; C4-O5-C6-O7 -1°; O5-C6-O8-C9 -179°", "delta_e_kcal_per_mol": 0.50}